Computed bond dissociation enthalpies (isolated molecules, 298.15 K, some bonds left out, machine-learned potential, ±0.6 kcal/mol)

**CC(=O)CC(O)C=CF**

bond: radicals formed | bond dissociation enthalpy (kcal/mol)
C-C: [CH3] (methyl radical) + O=[C]CC(O)C=CF | 86.1
C-C: C[C]=O (acetyl radical) + [CH2]C(O)C=CF | 86.9
C-C: [CH2]C(C)=O + O[CH]C=CF | 67.2
C-O: CC(=O)C[CH]C=CF + [OH] (hydroxyl radical) | 83.9
C-C: CC(=O)C[CH]O + [CH]=CF | 100.1
C-F: [CH]=CC(O)CC(C)=O + [F] (fluorine atom) | 124.1
C-H: [CH2]C(=O)CC(O)C=CF + [H] (hydrogen atom) | 96.7
C-H: CC(=O)[CH]C(O)C=CF + [H] (hydrogen atom) | 95.0
C-H: CC(=O)C[C](O)C=CF + [H] (hydrogen atom) | 80.8
O-H: CC(=O)CC([O])C=CF + [H] (hydrogen atom) | 109.1
C-H: CC(=O)CC(O)[C]=CF + [H] (hydrogen atom) | 113.1
C-H: CC(=O)CC(O)C=[C]F + [H] (hydrogen atom) | 113.6

**CC(=O)CC(O)C=Cc1ccc([N+](=O)[O-])cc1**

C-C: [CH3] (methyl radical) + O=[C]CC(O)C=Cc1ccc([N+](=O)[O-])cc1 | 86.2
C-C: C[C]=O (acetyl radical) + [CH2]C(O)C=Cc1ccc([N+](=O)[O-])cc1 | 87.0
C-C: [CH2]C(C)=O + O=[N+]([O-])c1ccc(C=C[CH]O)cc1 | 63.6
C-O: CC(=O)C[CH]C=Cc1ccc([N+](=O)[O-])cc1 + [OH] (hydroxyl radical) | 79.0
C-C: CC(=O)C[CH]O + [CH]=Cc1ccc([N+](=O)[O-])cc1 | 97.7
C-C: [CH]=CC(O)CC(C)=O + O=[N+]([O-])c1cc[c]cc1 | 118.4
C-H: [CH2]C(=O)CC(O)C=Cc1ccc([N+](=O)[O-])cc1 + [H] (hydrogen atom) | 96.4
C-H: CC(=O)[CH]C(O)C=Cc1ccc([N+](=O)[O-])cc1 + [H] (hydrogen atom) | 95.0
C-H: CC(=O)C[C](O)C=Cc1ccc([N+](=O)[O-])cc1 + [H] (hydrogen atom) | 73.8
O-H: CC(=O)CC([O])C=Cc1ccc([N+](=O)[O-])cc1 + [H] (hydrogen atom) | 108.6
C-H: CC(=O)CC(O)[C]=Cc1ccc([N+](=O)[O-])cc1 + [H] (hydrogen atom) | 109.9
C-H: CC(=O)CC(O)C=[C]c1ccc([N+](=O)[O-])cc1 + [H] (hydrogen atom) | 103.7
C-H: CC(=O)CC(O)C=Cc1[c]cc([N+](=O)[O-])cc1 + [H] (hydrogen atom) | 113.9
C-H: CC(=O)CC(O)C=Cc1c[c]c([N+](=O)[O-])cc1 + [H] (hydrogen atom) | 115.3

**CC(=O)NC(O)C=CC=O**

C-C: [CH3] (methyl radical) + O=[C]NC(O)C=CC=O | 90.3
C-N: C[C]=O (acetyl radical) + [NH]C(O)C=CC=O | 98.4
C-N: CC([NH])=O + O=CC=C[CH]O | 69.6
C-O: CC(=O)N[CH]C=CC=O + [OH] (hydroxyl radical) | 76.2
C-C: CC(=O)N[CH]O + [CH]=CC=O | 96.1
C-C: [CH]=CC(O)NC(C)=O + [CH]=O (formyl radical) | 97.7
C-H: [CH2]C(=O)NC(O)C=CC=O + [H] (hydrogen atom) | 98.4
N-H: CC(=O)[N]C(O)C=CC=O + [H] (hydrogen atom) | 109.2
C-H: CC(=O)N[C](O)C=CC=O + [H] (hydrogen atom) | 65.2
O-H: CC(=O)NC([O])C=CC=O + [H] (hydrogen atom) | 110.0
C-H: CC(=O)NC(O)[C]=CC=O + [H] (hydrogen atom) | 111.4
C-H: CC(=O)NC(O)C=[C]C=O + [H] (hydrogen atom) | 109.2
C-H: CC(=O)NC(O)C=C[C]=O + [H] (hydrogen atom) | 90.4

**CC(=O)NC(O)C=CCc1ccccc1**

C-C: [CH3] (methyl radical) + O=[C]NC(O)C=CCc1ccccc1 | 89.6
C-N: C[C]=O (acetyl radical) + [NH]C(O)C=CCc1ccccc1 | 98.7
C-N: CC([NH])=O + O[CH]C=CCc1ccccc1 | 84.4
C-O: CC(=O)N[CH]C=CCc1ccccc1 + [OH] (hydroxyl radical) | 82.7
C-C: CC(=O)N[CH]O + [CH]=CCc1ccccc1 | 96.7
C-C: [CH]=CC(O)NC(C)=O + [CH2]c1ccccc1 (benzyl radical) | 90.6
C-C: [CH2]C=CC(O)NC(C)=O + [c]1ccccc1 (phenyl radical) | 88.9
C-H: [CH2]C(=O)NC(O)C=CCc1ccccc1 + [H] (hydrogen atom) | 99.1
N-H: CC(=O)[N]C(O)C=CCc1ccccc1 + [H] (hydrogen atom) | 109.6
C-H: CC(=O)N[C](O)C=CCc1ccccc1 + [H] (hydrogen atom) | 78.7
O-H: CC(=O)NC([O])C=CCc1ccccc1 + [H] (hydrogen atom) | 109.7
C-H: CC(=O)NC(O)[C]=CCc1ccccc1 + [H] (hydrogen atom) | 111.4
C-H: CC(=O)NC(O)C=[C]Cc1ccccc1 + [H] (hydrogen atom) | 108.5
C-H: CC(=O)NC(O)C=C[CH]c1ccccc1 + [H] (hydrogen atom) | 82.3
C-H: CC(=O)NC(O)C=CCc1[c]cccc1 + [H] (hydrogen atom) | 112.8
C-H: CC(=O)NC(O)C=CCc1c[c]ccc1 + [H] (hydrogen atom) | 112.6
C-H: CC(=O)NC(O)C=CCc1cc[c]cc1 + [H] (hydrogen atom) | 112.9

**CC(=O)NC=CC(O)CC(=O)O**

C-C: [CH3] (methyl radical) + O=[C]NC=CC(O)CC(=O)O | 89.2
C-N: C[C]=O (acetyl radical) + [NH]C=CC(O)CC(=O)O | 85.8
C-N: CC([NH])=O + [CH]=CC(O)CC(=O)O | 113.0
C-C: [CH]=CNC(C)=O + O=C(O)C[CH]O | 100.8
C-O: CC(=O)NC=C[CH]CC(=O)O + [OH] (hydroxyl radical) | 84.5
C-C: CC(=O)NC=C[CH]O + [CH2]C(=O)O | 69.5
C-C: [CH2]C(O)C=CNC(C)=O + O=[C]O | 96.4
C-O: CC(=O)NC=CC(O)C[C]=O + [OH] (hydroxyl radical) | 110.7
C-H: [CH2]C(=O)NC=CC(O)CC(=O)O + [H] (hydrogen atom) | 97.9
N-H: CC(=O)[N]C=CC(O)CC(=O)O + [H] (hydrogen atom) | 97.1
C-H: CC(=O)N[C]=CC(O)CC(=O)O + [H] (hydrogen atom) | 113.0
C-H: CC(=O)NC=[C]C(O)CC(=O)O + [H] (hydrogen atom) | 112.8
C-H: CC(=O)NC=C[C](O)CC(=O)O + [H] (hydrogen atom) | 78.5
O-H: CC(=O)NC=CC([O])CC(=O)O + [H] (hydrogen atom) | 108.5
C-H: CC(=O)NC=CC(O)[CH]C(=O)O + [H] (hydrogen atom) | 97.0
O-H: CC(=O)NC=CC(O)CC([O])=O + [H] (hydrogen atom) | 112.0

**CC(=O)OC=CC(O)c1ccccc1**

C-C: [CH3] (methyl radical) + O=[C]OC=CC(O)c1ccccc1 | 94.6
C-O: C[C]=O (acetyl radical) + [O]C=CC(O)c1ccccc1 | 73.7
C-O: CC([O])=O + [CH]=CC(O)c1ccccc1 | 100.5
C-C: [CH]=COC(C)=O + O[CH]c1ccccc1 | 88.1
C-O: CC(=O)OC=C[CH]c1ccccc1 + [OH] (hydroxyl radical) | 75.6
C-C: CC(=O)OC=C[CH]O + [c]1ccccc1 (phenyl radical) | 81.6
C-H: [CH2]C(=O)OC=CC(O)c1ccccc1 + [H] (hydrogen atom) | 98.2
C-H: CC(=O)O[C]=CC(O)c1ccccc1 + [H] (hydrogen atom) | 110.8
C-H: CC(=O)OC=[C]C(O)c1ccccc1 + [H] (hydrogen atom) | 110.7
C-H: CC(=O)OC=C[C](O)c1ccccc1 + [H] (hydrogen atom) | 74.0
O-H: CC(=O)OC=CC([O])c1ccccc1 + [H] (hydrogen atom) | 107.1
C-H: CC(=O)OC=CC(O)c1[c]cccc1 + [H] (hydrogen atom) | 112.7
C-H: CC(=O)OC=CC(O)c1c[c]ccc1 + [H] (hydrogen atom) | 112.4
C-H: CC(=O)OC=CC(O)c1cc[c]cc1 + [H] (hydrogen atom) | 112.9

**CC(C)(C)C(O)C=CC=O**

C-C: [CH3] (methyl radical) + C[C](C)C(O)C=CC=O | 86.9
C-C: C[C](C)C (tert-butyl radical) + O=CC=C[CH]O | 56.3
C-O: CC(C)(C)[CH]C=CC=O + [OH] (hydroxyl radical) | 80.5
C-C: CC(C)(C)[CH]O + [CH]=CC=O | 99.1
C-C: [CH]=CC(O)C(C)(C)C + [CH]=O (formyl radical) | 97.5
C-H: [CH2]C(C)(C)C(O)C=CC=O + [H] (hydrogen atom) | 102.0
C-H: CC(C)(C)[C](O)C=CC=O + [H] (hydrogen atom) | 66.9
O-H: CC(C)(C)C([O])C=CC=O + [H] (hydrogen atom) | 106.4
C-H: CC(C)(C)C(O)[C]=CC=O + [H] (hydrogen atom) | 107.4
C-H: CC(C)(C)C(O)C=[C]C=O + [H] (hydrogen atom) | 110.7
C-H: CC(C)(C)C(O)C=C[C]=O + [H] (hydrogen atom) | 90.4

**CC(C)(C)C=CC(O)c1ccc(C(F)(F)F)cc1**

C-C: [CH3] (methyl radical) + C[C](C)C=CC(O)c1ccc(C(F)(F)F)cc1 | 73.3
C-C: C[C](C)C (tert-butyl radical) + [CH]=CC(O)c1ccc(C(F)(F)F)cc1 | 99.1
C-C: [CH]=CC(C)(C)C + O[CH]c1ccc(C(F)(F)F)cc1 | 85.4
C-O: CC(C)(C)C=C[CH]c1ccc(C(F)(F)F)cc1 + [OH] (hydroxyl radical) | 73.6
C-C: CC(C)(C)C=C[CH]O + FC(F)(F)c1cc[c]cc1 | 85.7
C-C: CC(C)(C)C=CC(O)c1cc[c]cc1 + F[C](F)F | 111.2
C-F: CC(C)(C)C=CC(O)c1ccc([C](F)F)cc1 + [F] (fluorine atom) | 119.6
C-H: [CH2]C(C)(C)C=CC(O)c1ccc(C(F)(F)F)cc1 + [H] (hydrogen atom) | 102.3
C-H: CC(C)(C)[C]=CC(O)c1ccc(C(F)(F)F)cc1 + [H] (hydrogen atom) | 108.3
C-H: CC(C)(C)C=[C]C(O)c1ccc(C(F)(F)F)cc1 + [H] (hydrogen atom) | 110.2
C-H: CC(C)(C)C=C[C](O)c1ccc(C(F)(F)F)cc1 + [H] (hydrogen atom) | 77.7
O-H: CC(C)(C)C=CC([O])c1ccc(C(F)(F)F)cc1 + [H] (hydrogen atom) | 107.0
C-H: CC(C)(C)C=CC(O)c1[c]cc(C(F)(F)F)cc1 + [H] (hydrogen atom) | 113.3
C-H: CC(C)(C)C=CC(O)c1c[c]c(C(F)(F)F)cc1 + [H] (hydrogen atom) | 113.8